# Conformers, calculated (gas phase, atoms numbered as in the SMILES, hydrogens last, ±0.1 kcal/mol)

## CCO[C@@H]1CC[C@H]2NCC[C@@H]21

conformer: shape, relative energy (kcal/mol)
1: C1-C2-O3-C4 -174°; C2-O3-C4-C5 -158°, 0.00
2: C1-C2-O3-C4 179°; C2-O3-C4-C5 -80°, 0.48
3: C1-C2-O3-C4 87°; C2-O3-C4-C5 -158°, 1.06
4: C1-C2-O3-C4 69°; C2-O3-C4-C5 -102°, 1.63

## CCO[C@@H]1CC[C@@H]2NCC[C@@H]2C1

1: C1-C2-O3-C4 -177°; C2-O3-C4-C5 -76°; O3 on C4 equatorial; N8 on C7 axial; C10 on C11 equatorial, 0.00
2: C1-C2-O3-C4 85°; C2-O3-C4-C5 -155°; O3 on C4 equatorial; N8 on C7 axial; C10 on C11 equatorial, 1.23
3: C1-C2-O3-C4 -117°; C2-O3-C4-C5 -168°; O3 on C4 equatorial; N8 on C7 axial; C10 on C11 equatorial, 1.66
4: C1-C2-O3-C4 176°; C2-O3-C4-C5 58°; O3 on C4 equatorial; N8 on C7 axial; C10 on C11 equatorial, 1.72
5: C1-C2-O3-C4 170°; C2-O3-C4-C5 -174°, 2.32

## CCO[C@@H]1CC[C@H]2NCC[C@@H]2C1

1: C1-C2-O3-C4 -177°; C2-O3-C4-C5 -76°; O3 on C4 equatorial; N8 on C7 equatorial; C10 on C11 equatorial, 0.00
2: C1-C2-O3-C4 174°; C2-O3-C4-C5 -163°; O3 on C4 equatorial; N8 on C7 equatorial; C10 on C11 equatorial, 0.14
3: C1-C2-O3-C4 -173°; C2-O3-C4-C5 -73°; O3 on C4 equatorial; N8 on C7 equatorial; C10 on C11 equatorial, 0.18
4: C1-C2-O3-C4 -85°; C2-O3-C4-C5 -85°; O3 on C4 equatorial; N8 on C7 equatorial; C10 on C11 equatorial, 1.09
5: C1-C2-O3-C4 -171°; C2-O3-C4-C5 73°; O3 on C4 equatorial; N8 on C7 equatorial; C10 on C11 equatorial, 2.06